# Calculated conformers of CC(=O)OC[C@H](C)CO (gas phase, atoms numbered as in the SMILES, hydrogens last, from a machine-learned potential, ±0.1 kcal/mol)

| conformer | shape | ΔE (kcal/mol) |
| --- | --- | --- |
| 1 | C1-C2-O4-C5 178°; C2-O4-C5-C6 97°; O4-C5-C6-C7 58°; C5-C6-C8-O9 -58°; C6-C8-O9-H21 80°; hydrogen bond O9-H···O3 1.98 Å | 0.00 |
| 2 | C1-C2-O4-C5 180°; C2-O4-C5-C6 179°; O4-C5-C6-C7 179°; C5-C6-C8-O9 -75°; C6-C8-O9-H21 48° | 2.74 |
| 3 | C1-C2-O4-C5 -177°; C2-O4-C5-C6 84°; O4-C5-C6-C7 -176°; C5-C6-C8-O9 -67°; C6-C8-O9-H21 52° | 2.75 |
| 4 | C1-C2-O4-C5 178°; C2-O4-C5-C6 98°; O4-C5-C6-C7 44°; C5-C6-C8-O9 71°; C6-C8-O9-H21 -83°; hydrogen bond O9-H···O3 1.97 Å | 2.90 |
| 5 | C1-C2-O4-C5 180°; C2-O4-C5-C6 -176°; O4-C5-C6-C7 65°; C5-C6-C8-O9 74°; C6-C8-O9-H21 -49° | 3.16 |